Calculated effects of one substituent (gas phase, 298.15 K, ±0.6 kcal/mol)

Bond dissociation enthalpy

substituent: molecule, product, bond dissociation enthalpy (kcal/mol)
carbamoyl: NC(=O)c1ccc(Cc2ccccc2)cc1, NC(=O)c1[c]cc(Cc2ccccc2)cc1 + [H], 110.6
methylthio: CSc1ccc(Cc2ccccc2)cc1, CSc1[c]cc(Cc2ccccc2)cc1 + [H], 112.1
H: c1ccc(Cc2ccccc2)cc1, [c]1cccc(Cc2ccccc2)c1 + [H], 112.4
mercapto: Sc1ccc(Cc2ccccc2)cc1, Sc1[c]cc(Cc2ccccc2)cc1 + [H], 112.7
acetamido: CC(=O)Nc1ccc(Cc2ccccc2)cc1, CC(=O)Nc1[c]cc(Cc2ccccc2)cc1 + [H], 112.7
acetoxy: CC(=O)Oc1ccc(Cc2ccccc2)cc1, CC(=O)Oc1[c]cc(Cc2ccccc2)cc1 + [H], 113.6
ethynyl: C#Cc1ccc(Cc2ccccc2)cc1, C#Cc1[c]cc(Cc2ccccc2)cc1 + [H], 113.8
nitro: O=[N+]([O-])c1ccc(Cc2ccccc2)cc1, O=[N+]([O-])c1[c]cc(Cc2ccccc2)cc1 + [H], 115.3

mercapto: CC1CCN(S)CC1, CC1C[CH]N(S)CC1 + [H], 89.0
isopropyl: CC1CCN(C(C)C)CC1, CC1C[CH]N(C(C)C)CC1 + [H], 91.1
hydroxymethyl: CC1CCN(CO)CC1, CC1C[CH]N(CO)CC1 + [H], 91.5
phenyl: CC1CCN(c2ccccc2)CC1, CC1C[CH]N(c2ccccc2)CC1 + [H], 91.8
ethyl: CCN1CCC(C)CC1, CCN1[CH]CC(C)CC1 + [H], 92.0
amino: CC1CCN(N)CC1, CC1C[CH]N(N)CC1 + [H], 92.8
acetoxy: CC(=O)ON1CCC(C)CC1, CC(=O)ON1[CH]CC(C)CC1 + [H], 94.6
trifluoromethyl: CC1CCN(C(F)(F)F)CC1, CC1C[CH]N(C(F)(F)F)CC1 + [H], 95.2

Deprotonation enthalpy

substituent: molecule, product, deprotonation enthalpy (kcal/mol)
4-(trifluoromethyl)phenyl: NC(O)(Cc1ccc(C(F)(F)F)cc1)C1CC1, [NH-]C(O)(Cc1ccc(C(F)(F)F)cc1)C1CC1, 369.9
4-fluorophenyl: NC(O)(Cc1ccc(F)cc1)C1CC1, [NH-]C(O)(Cc1ccc(F)cc1)C1CC1, 373.7
isopropenyl: C=C(C)CC(N)(O)C1CC1, C=C(C)CC([NH-])(O)C1CC1, 377.8
propynyl: CC#CCC(N)(O)C1CC1, CC#CCC([NH-])(O)C1CC1, 378.9
methyl: CCC(N)(O)C1CC1, CCC([NH-])(O)C1CC1, 379.7
H: CC(N)(O)C1CC1, CC([NH-])(O)C1CC1, 380.2